**Computed acidities (isolated molecules, 298.15 K, ±0.7 kcal/mol)**

**CCc1cccc2ccc(OC(C)=O)cc12**

ion formed                      atom  deprotonation enthalpy (kcal/mol)
[CH2-]C(=O)Oc1ccc2cccc(CC)c2c1  C     359.4

**OC(C(Cl)c1ccc(Br)cn1)n1cnnc1Cn1nccn1**

ion formed                               atom  deprotonation enthalpy (kcal/mol)
[O-]C(C(Cl)c1ccc(Br)cn1)n1cnnc1Cn1nccn1  O     334.9